**Proton affinities, computed (gas phase, 298.15 K, ±0.5 kcal/mol)**

**NC(=O)N[SiH3]**

| ion formed | atom | proton affinity (kcal/mol) |
| --- | --- | --- |
| NC(=[OH+])N[SiH3] | O | 209.7 |

**NC(=O)Nc1ccc(F)cc1**

| ion formed | atom | proton affinity (kcal/mol) |
| --- | --- | --- |
| NC(=[OH+])Nc1ccc(F)cc1 | O | 214.9 |

**NC(=O)Nc1ccccc1**

| ion formed | atom | proton affinity (kcal/mol) |
| --- | --- | --- |
| NC(=[OH+])Nc1ccccc1 | O | 217.1 |